A distorted molecule, computed positions (Å), displacements from the relaxed shape (Å), forces (kcal/mol/Å, ±0.2) and work on the way back, half of force times distance (kcal/mol). Atoms in the order of the SMILES, hydrogens last

Br[C@@H](C[C@H]1CO1)[C@H]1CO1

{"atoms": ["Br", "C", "C", "C", "C", "O", "C", "C", "O", "H", "H", "H", "H", "H", "H", "H", "H", "H"],
 "positions": [[-1.09, 2.117, -1.096], [-0.4, 0.292, -0.74], [-0.083, 0.101, 0.808], [0.914, 0.866, 1.224], [1.942, 0.586, 2.407], [2.132, 0.621, 0.879], [-1.418, -0.758, -1.21], [-1.133, -1.359, -2.515], [-0.975, -1.923, -1.286], [0.562, 0.232, -1.157], [0.246, -0.807, 0.855], [-1.057, 0.206, 1.412], [0.779, 2.11, 1.352], [1.83, -0.472, 2.685], [2.553, 1.1, 2.95], [-2.4, -0.523, -0.842], [-1.926, -1.805, -3.109], [-0.353, -0.996, -3.137]],
 "displacements": [[-0.03, 0.045, -0.024], [-0.028, 0.006, -0.087], [0.059, -0.034, -0.03], [-0.018, -0.177, -0.132], [0.012, 0.019, 0.096], [-0.126, -0.096, -0.047], [-0.054, -0.052, -0.034], [0.072, -0.06, -0.019], [-0.132, 0.105, 0.028], [-0.005, 0.029, 0.038], [0.089, 0.096, -0.151], [0.018, -0.107, 0.035], [0.063, 0.005, 0.022], [-0.05, -0.014, 0.029], [0.136, -0.171, -0.022], [-0.045, 0.129, -0.105], [0.146, -0.123, -0.092], [0.018, -0.008, -0.024]],
 "forces": [[4.8, -17.2, 1.3], [-26.5, 9.7, 54.6], [-209.0, 23.8, -59.0], [72.0, 248.3, 147.8], [-119.0, -131.7, -138.9], [107.0, -33.1, 0.1], [-27.8, 186.4, -7.5], [-55.2, 18.0, -49.5], [84.2, -192.8, 39.4], [21.8, -3.5, -30.8], [33.4, -136.5, 7.7], [34.3, -2.0, -19.2], [-12.1, -69.9, -20.5], [9.7, 11.5, 0.0], [70.4, 90.9, 61.9], [-14.3, -6.4, 1.3], [-2.9, 3.4, 6.4], [28.9, 0.9, 4.8]],
 "work": [[0.5], [2.0], [5.7], [32.4], [8.6], [5.2], [4.0], [2.1], [15.1], [0.7], [5.6], [-0.1], [0.8], [0.3], [3.7], [0.2], [0.7], [-0.2]]}

Sum of the work: 87.2 kcal/mol. Energy above the relaxed shape: 84.8 kcal/mol